**Calculated conformers of C=C[C@@H]1CCC(=O)[C@@H](C#N)C1 (isolated molecules, atoms numbered as in the SMILES, hydrogens last, machine-learned potential, ±0.004 eV)**

conformer	shape	ΔE (eV)
1	C1-C2-C3-C4 -119°	0.000
2	C1-C2-C3-C4 138°	0.075
3	C1-C2-C3-C4 -11°	0.080
4	C1-C2-C3-C4 -121°	0.109
5	C1-C2-C3-C4 -123°	0.189